Computed bonds broken and formed (gas phase, 298.15 K, bond dissociation enthalpies in kcal/mol, from a machine-learned potential, ±0.6 kcal/mol)

C=CC1CCCC1C(C)C + CCl -> C + C=CC1CC(Cl)CC1C(C)C; broken H-C in C=CC1CCCC1C(C)C 96.3, C-Cl in CCl 83.6; formed H-C in C 104.7, C-Cl in C=CC1CC(Cl)CC1C(C)C 83.1; ΔH 179.9 - 187.8 = -7.9 kcal/mol

NC(=O)N1CCC([N+](=O)[O-])C1 + CCl -> CC(=O)N1CCC([N+](=O)[O-])C1 + NCl; broken C-N in NC(=O)N1CCC([N+](=O)[O-])C1 97.7, C-Cl in CCl 83.6; formed C-C in CC(=O)N1CCC([N+](=O)[O-])C1 88.6, N-Cl in NCl 61.3; ΔH 181.3 - 149.9 = 31.4 kcal/mol

FC(F)(F)c1ccc(CCl)cc1 + C -> CC(Cl)c1ccc(C(F)(F)F)cc1 + [H][H]; broken C-H in FC(F)(F)c1ccc(CCl)cc1 86.1, C-H in C 104.7; formed C-C in CC(Cl)c1ccc(C(F)(F)F)cc1 77.2, H-H in [H][H] 104.1; ΔH 190.8 - 181.3 = 9.5 kcal/mol

C[Si](C)(C)N(CC(=O)O)C(=O)O + [H][H] -> C[Si](C)(C)NC(=O)O + CC(=O)O; broken N-C in C[Si](C)(C)N(CC(=O)O)C(=O)O 89.8, H-H in [H][H] 104.1; formed N-H in C[Si](C)(C)NC(=O)O 113.0, C-H in CC(=O)O 98.6; ΔH 193.9 - 211.6 = -17.7 kcal/mol